**Conformers (computed, gas phase, atoms numbered as in the SMILES, hydrogens last, ±0.1 kcal/mol)**

**C=C[C@@H](Cc1ccccc1)S/C=C/OC(F)(F)F**

| conformer | shape | relative energy (kcal/mol) |
| --- | --- | --- |
| 1 | C1-C2-C3-C4 129°; C2-C3-C4-C5 -65°; C3-C4-C5-C6 -77°; C2-C3-S11-C12 61°; C3-S11-C12-C13 127° | 0.00 |
| 2 | C1-C2-C3-C4 124°; C2-C3-C4-C5 60°; C3-C4-C5-C6 91°; C2-C3-S11-C12 68°; C3-S11-C12-C13 128° | 0.69 |
| 3 | C1-C2-C3-C4 129°; C2-C3-C4-C5 -67°; C3-C4-C5-C6 96°; C2-C3-S11-C12 58°; C3-S11-C12-C13 121° | 0.96 |
| 4 | C1-C2-C3-C4 117°; C2-C3-C4-C5 179°; C3-C4-C5-C6 -103°; C2-C3-S11-C12 154°; C3-S11-C12-C13 -112° | 1.15 |
| 5 | C1-C2-C3-C4 -6°; C2-C3-C4-C5 -177°; C3-C4-C5-C6 74°; C2-C3-S11-C12 127°; C3-S11-C12-C13 109° | 1.23 |

**C=C[C@@H](Cc1ccccc1)S/C=C/S**

| conformer | shape | relative energy (kcal/mol) |
| --- | --- | --- |
| 1 | C1-C2-C3-C4 127°; C2-C3-C4-C5 -65°; C3-C4-C5-C6 99°; C2-C3-S11-C12 61°; C3-S11-C12-C13 128° | 0.00 |
| 2 | C1-C2-C3-C4 123°; C2-C3-C4-C5 61°; C3-C4-C5-C6 91°; C2-C3-S11-C12 68°; C3-S11-C12-C13 141° | 0.64 |
| 3 | C1-C2-C3-C4 -10°; C2-C3-C4-C5 -176°; C3-C4-C5-C6 75°; C2-C3-S11-C12 145°; C3-S11-C12-C13 -134° | 0.77 |
| 4 | C1-C2-C3-C4 119°; C2-C3-C4-C5 -173°; C3-C4-C5-C6 -106°; C2-C3-S11-C12 165°; C3-S11-C12-C13 151° | 1.53 |

**C=C[C@@H](Cc1ccccc1)S/C=C\S**

| conformer | shape | relative energy (kcal/mol) |
| --- | --- | --- |
| 1 | C1-C2-C3-C4 -9°; C2-C3-C4-C5 -174°; C3-C4-C5-C6 77°; C2-C3-S11-C12 -66°; C3-S11-C12-C13 -140° | 0.00 |
| 2 | C1-C2-C3-C4 127°; C2-C3-C4-C5 -167°; C3-C4-C5-C6 77°; C2-C3-S11-C12 79°; C3-S11-C12-C13 77° | 0.31 |
| 3 | C1-C2-C3-C4 124°; C2-C3-C4-C5 -65°; C3-C4-C5-C6 101°; C2-C3-S11-C12 64°; C3-S11-C12-C13 147° | 0.90 |
| 4 | C1-C2-C3-C4 125°; C2-C3-C4-C5 -68°; C3-C4-C5-C6 -84°; C2-C3-S11-C12 62°; C3-S11-C12-C13 141° | 0.95 |
| 5 | C1-C2-C3-C4 128°; C2-C3-C4-C5 -66°; C3-C4-C5-C6 99°; C2-C3-S11-C12 62°; C3-S11-C12-C13 78° | 1.42 |

**C=C[C@@H](Cc1ccccc1)S/C=C/[S@@](C)=O**

| conformer | shape | relative energy (kcal/mol) |
| --- | --- | --- |
| 1 | C1-C2-C3-C4 -7°; C2-C3-C4-C5 179°; C3-C4-C5-C6 69°; C2-C3-S11-C12 150°; C3-S11-C12-C13 150° | 0.00 |
| 2 | C1-C2-C3-C4 127°; C2-C3-C4-C5 -63°; C3-C4-C5-C6 103°; C2-C3-S11-C12 63°; C3-S11-C12-C13 169° | 0.22 |
| 3 | C1-C2-C3-C4 127°; C2-C3-C4-C5 -176°; C3-C4-C5-C6 71°; C2-C3-S11-C12 63°; C3-S11-C12-C13 169° | 0.50 |
| 4 | C1-C2-C3-C4 -9°; C2-C3-C4-C5 -176°; C3-C4-C5-C6 73°; C2-C3-S11-C12 -66°; C3-S11-C12-C13 -154° | 1.52 |
| 5 | C1-C2-C3-C4 118°; C2-C3-C4-C5 -177°; C3-C4-C5-C6 74°; C2-C3-S11-C12 -66°; C3-S11-C12-C13 174° | 1.54 |

**C=C[C@@H](Cc1ccccc1)S/C=C/[S@](C)=O**

| conformer | shape | relative energy (kcal/mol) |
| --- | --- | --- |
| 1 | C1-C2-C3-C4 115°; C2-C3-C4-C5 180°; C3-C4-C5-C6 74°; C2-C3-S11-C12 151°; C3-S11-C12-C13 167° | 0.00 |
| 2 | C1-C2-C3-C4 118°; C2-C3-C4-C5 -72°; C3-C4-C5-C6 94°; C2-C3-S11-C12 171°; C3-S11-C12-C13 169° | 0.50 |
| 3 | C1-C2-C3-C4 117°; C2-C3-C4-C5 -178°; C3-C4-C5-C6 -109°; C2-C3-S11-C12 -69°; C3-S11-C12-C13 -165° | 0.85 |
| 4 | C1-C2-C3-C4 124°; C2-C3-C4-C5 -64°; C3-C4-C5-C6 -77°; C2-C3-S11-C12 61°; C3-S11-C12-C13 164° | 0.98 |
| 5 | C1-C2-C3-C4 124°; C2-C3-C4-C5 -176°; C3-C4-C5-C6 -108°; C2-C3-S11-C12 60°; C3-S11-C12-C13 164° | 1.38 |

**C=C[C@@H](Cc1ccccc1)S/C=C\[S@@](C)=O**

| conformer | shape | relative energy (kcal/mol) |
| --- | --- | --- |
| 1 | C1-C2-C3-C4 -6°; C2-C3-C4-C5 -179°; C3-C4-C5-C6 73°; C2-C3-S11-C12 148°; C3-S11-C12-C13 146° | 0.00 |
| 2 | C1-C2-C3-C4 -7°; C2-C3-C4-C5 -180°; C3-C4-C5-C6 74°; C2-C3-S11-C12 148°; C3-S11-C12-C13 145° | 0.01 |
| 3 | C1-C2-C3-C4 125°; C2-C3-C4-C5 -64°; C3-C4-C5-C6 102°; C2-C3-S11-C12 62°; C3-S11-C12-C13 162° | 0.76 |
| 4 | C1-C2-C3-C4 124°; C2-C3-C4-C5 -176°; C3-C4-C5-C6 -104°; C2-C3-S11-C12 61°; C3-S11-C12-C13 164° | 1.21 |
| 5 | C1-C2-C3-C4 121°; C2-C3-C4-C5 61°; C3-C4-C5-C6 -87°; C2-C3-S11-C12 66°; C3-S11-C12-C13 166° | 1.26 |